Calculated positions (pm), molecules relaxed and distorted. Atoms in the order of the SMILES, hydrogens last

O=P(O)(O)[C@H]1CCC[C@H](Br)C1:

385 zJ higher:
Positions:
O1 -4.5 226.1 209.4
P2 70.8 100.9 194.5
O3 229.6 114.1 185.6
O4 45.2 5.7 322.5
C5 36.8 -1.7 55.6
C6 -115.2 -46.8 43.6
C7 -134.6 -123.1 -69.7
C8 -105.1 -64.0 -208.7
C9 29.2 -24.8 -212.0
Br10 158.2 -179.6 -219.9
C11 70.2 69.2 -84.2
H12 251.8 198.1 214.3
H13 -6.5 52.3 394.3
H14 91.4 -97.6 71.5
H15 -140.2 -89.2 130.6
H16 -172.2 45.2 34.3
H17 -248.3 -145.9 -71.0
H18 -88.7 -226.9 -82.1
H19 -174.8 32.6 -208.5
H20 -125.3 -125.4 -298.8
H21 85.0 31.4 -292.2
H22 23.8 174.1 -73.9
H23 187.9 93.0 -87.8

Relaxed:
Positions:
O1 6.5 227.7 200.1
P2 74.6 98.3 192.4
O3 233.2 109.3 186.7
O4 44.8 3.2 316.5
C5 37.7 -6.3 52.1
C6 -110.9 -44.1 50.8
C7 -144.2 -129.6 -71.1
C8 -105.3 -59.0 -200.3
C9 40.2 -15.8 -200.8
Br10 157.1 -173.6 -213.7
C11 76.9 65.2 -77.6
H12 262.2 197.6 211.9
H13 -0.3 51.8 386.1
H14 98.4 -96.7 63.0
H15 -136.5 -97.3 142.4
H16 -170.5 47.7 48.9
H17 -250.9 -152.1 -72.4
H18 -91.3 -224.8 -64.5
H19 -165.0 32.2 -210.8
H20 -126.0 -121.6 -287.0
H21 64.2 39.8 -291.0
H22 21.8 159.7 -83.5
H23 183.2 88.7 -78.3

c1cn[nH]c1:

Relaxed:
Positions:
C1 81.1 60.5 9.0
C2 6.5 18.4 120.8
N3 -95.0 -60.0 86.1
N4 -85.6 -68.4 -47.6
C5 18.0 1.9 -98.4
H6 167.7 123.9 6.8
H7 22.1 41.8 224.7
H8 -153.2 -123.0 -97.6
H9 38.3 4.8 -203.8

645 zJ higher:
Positions:
C1 93.5 49.5 5.7
C2 -2.8 22.8 103.2
N3 -101.8 -61.4 95.5
N4 -102.3 -49.6 -33.7
C5 -3.9 9.4 -89.6
H6 160.5 124.5 5.8
H7 20.0 41.0 223.3
H8 -162.9 -125.2 -109.9
H9 42.2 10.0 -201.3

CC(=O)[C@H](Br)CCCCO:

1046 zJ higher:
Positions:
C1 -235.0 200.7 140.6
C2 -145.9 102.8 50.2
O3 -119.4 132.6 -52.1
C4 -100.9 -25.6 117.2
Br5 -46.5 23.0 292.5
C6 -14.0 -102.7 35.7
C7 133.6 -55.3 34.0
C8 210.4 -110.8 -74.3
C9 146.6 -80.0 -217.7
O10 121.1 67.0 -240.0
H11 -316.4 139.6 203.1
H12 -288.9 265.7 40.7
H13 -187.8 255.0 179.6
H14 -206.1 -78.6 138.9
H15 7.5 -203.0 81.2
H16 -58.3 -119.8 -47.2
H17 177.8 -60.0 126.8
H18 114.9 75.1 25.7
H19 315.4 -65.2 -74.0
H20 226.8 -209.1 -72.3
H21 38.5 -139.7 -241.4
H22 211.1 -114.5 -288.5
H23 50.8 79.4 -185.2

Relaxed:
Positions:
C1 -241.6 201.4 126.9
C2 -150.4 106.2 55.0
O3 -111.3 128.5 -57.5
C4 -111.8 -23.8 125.0
Br5 -46.2 17.9 304.9
C6 -13.0 -108.2 47.5
C7 126.6 -47.7 34.6
C8 206.0 -104.7 -82.5
C9 144.2 -74.5 -218.4
O10 121.4 63.6 -239.1
H11 -312.3 148.5 190.6
H12 -293.6 262.4 53.7
H13 -182.0 265.9 191.3
H14 -204.1 -78.6 144.2
H15 -7.0 -206.8 93.8
H16 -57.3 -122.1 -51.3
H17 181.4 -64.4 127.4
H18 119.5 60.4 22.3
H19 306.6 -62.7 -80.1
H20 216.0 -213.2 -72.2
H21 51.5 -130.9 -232.2
H22 212.6 -106.3 -297.0
H23 44.8 89.4 -186.8